Acidities of COc1nn[nH]n1 (calculated, gas phase, 298.15 K, from a machine-learned potential, ±0.4 kcal/mol)

{"ion_formed": "COc1nn[n-]n1", "atom": "N", "deprotonation_enthalpy_kcal_per_mol": 331.8}